Calculated positions (bohr), relaxed molecules. Atoms in no particular order

atom x y z
H1 -1.889 4.029 5.079
C2 -2.057 1.337 2.054
C3 -0.664 0.063 -2.255
H4 1.818 0.169 -5.419
C5 4.628 -4.081 -2.177
H6 0.281 4.618 2.596
O7 -3.265 -0.416 3.714
H8 -2.197 1.173 -3.042
H9 -3.489 2.379 0.983
H10 1.154 -1.128 1.063
C11 -0.612 3.152 3.728
C12 0.976 -1.248 -4.175
H13 -4.019 -1.713 2.696
H14 0.844 2.135 4.770
C15 -0.364 -0.023 0.242
H16 6.080 -5.216 -1.381
C17 2.983 -2.801 -3.091
H18 -0.207 -2.428 -5.386

SMILES: C#CC/C=C/[C@H](C)O


atom x y z
C1 1.409 0.958 0.057
C2 4.896 -2.336 0.256
H3 5.126 -4.301 0.747
H4 0.900 -2.996 -0.884
C5 2.315 -1.546 -0.688
H6 -5.010 4.217 0.049
H7 2.786 2.458 0.292
O8 -2.544 -0.372 0.149
C9 4.562 -1.656 -2.454
C10 -5.606 2.865 1.474
H11 5.331 0.121 -3.099
H12 -7.627 2.975 1.784
N13 -0.854 1.676 0.496
C14 -5.016 0.223 0.641
H15 5.894 -1.023 1.455
H16 -4.580 3.317 3.196
O17 -6.535 -1.431 0.374
H18 4.554 -3.147 -3.843

SMILES: CC(=O)O/N=C\C1CC1